Geometry, calculated (gas phase, Å, at the energy minimum)

CC(C)(C)[C@@H]1CCCCC[C@@H](/C=N/c2ccccc2)C1, C19H29N:

49
CC(C)(C)[C@@H]1CCCCC[C@@H](/C=N/c2ccccc2)C1 C19H29N
C -0.83 -0.67 -2.16
C 0.70 -0.82 -2.24
C 1.16 0.03 -3.43
C 1.04 -2.29 -2.53
C 1.35 -0.33 -0.92
C 2.88 -0.31 -1.01
C 3.66 0.42 0.09
C 3.63 -0.20 1.49
C 2.66 0.46 2.48
C 1.28 0.84 1.94
C 0.38 -0.32 1.52
C -0.98 0.24 1.24
N -2.00 -0.06 1.95
C -3.24 0.52 1.60
C -3.72 0.52 0.29
C -4.96 1.08 0.00
C -5.73 1.65 1.02
C -5.25 1.63 2.33
C -4.02 1.05 2.62
C 0.87 -1.14 0.31
H -1.27 -1.26 -1.36
H -1.28 -1.00 -3.10
H -1.10 0.38 -2.01
H 2.20 -0.15 -3.69
H 0.55 -0.20 -4.31
H 1.04 1.09 -3.21
H 0.71 -2.95 -1.73
H 0.54 -2.61 -3.45
H 2.11 -2.43 -2.67
H 1.01 0.71 -0.81
H 3.24 -1.34 -1.04
H 3.17 0.15 -1.95
H 3.34 1.47 0.14
H 4.70 0.46 -0.25
H 4.63 -0.12 1.93
H 3.44 -1.27 1.41
H 2.54 -0.19 3.35
H 3.12 1.38 2.84
H 1.39 1.54 1.12
H 0.76 1.38 2.73
H 0.26 -1.00 2.36
H -1.07 0.96 0.41
H -3.13 0.07 -0.49
H -5.33 1.07 -1.01
H -6.69 2.08 0.79
H -5.85 2.06 3.12
H -3.65 1.02 3.64
H 0.05 -1.80 0.03
H 1.67 -1.80 0.63

Rotational constants (GHz): 0.516, 0.187, 0.147

CC(C)(C)[C@@H]1CCCCC[C@@H](/C=N\c2ccccc2)C1, C19H29N:

49
CC(C)(C)[C@@H]1CCCCC[C@@H](/C=N\c2ccccc2)C1 C19H29N
C 3.46 -1.63 -1.48
C 2.86 -0.87 -0.29
C 3.28 0.59 -0.36
C 3.46 -1.49 0.98
C 1.32 -1.04 -0.30
C 0.66 -0.34 -1.50
C -0.50 -1.08 -2.21
C -1.93 -0.79 -1.72
C -2.46 -1.66 -0.58
C -1.48 -1.88 0.57
C -0.83 -0.56 1.05
C -1.31 -0.20 2.42
N -1.87 0.88 2.79
C -2.08 1.90 1.83
C -3.30 1.98 1.16
C -3.52 2.99 0.24
C -2.53 3.94 -0.03
C -1.32 3.86 0.65
C -1.09 2.85 1.58
C 0.70 -0.62 1.04
H 3.21 -2.69 -1.43
H 3.11 -1.24 -2.44
H 4.55 -1.54 -1.48
H 2.90 1.16 0.48
H 4.37 0.67 -0.34
H 2.93 1.07 -1.28
H 3.11 -2.52 1.11
H 3.21 -0.93 1.87
H 4.55 -1.52 0.90
H 1.15 -2.12 -0.42
H 1.42 -0.19 -2.26
H 0.33 0.66 -1.22
H -0.31 -2.16 -2.19
H -0.46 -0.79 -3.26
H -2.00 0.27 -1.45
H -2.61 -0.92 -2.57
H -2.74 -2.64 -0.98
H -3.38 -1.21 -0.20
H -0.70 -2.57 0.25
H -1.99 -2.37 1.40
H -1.14 0.24 0.38
H -1.16 -0.96 3.20
H -4.07 1.25 1.38
H -4.47 3.05 -0.28
H -2.70 4.72 -0.74
H -0.54 4.59 0.46
H -0.15 2.78 2.11
H 1.02 -1.31 1.83
H 1.07 0.37 1.32

Rotational constants (GHz): 0.491, 0.223, 0.206

CC(C)(C)[C@@H]1CCCCC[C@H](/C=N/c2ccccc2)C1, C19H29N:

49
CC(C)(C)[C@@H]1CCCCC[C@H](/C=N/c2ccccc2)C1 C19H29N
C -0.09 -1.96 -3.20
C 0.86 -2.19 -2.02
C 2.13 -1.37 -2.24
C 1.28 -3.66 -1.98
C 0.19 -1.82 -0.66
C -1.08 -2.66 -0.38
C -1.09 -3.37 0.97
C -0.71 -2.53 2.19
C -1.63 -1.36 2.52
C -1.74 -0.23 1.48
C -0.39 0.22 0.88
C -0.37 1.71 0.78
N 0.56 2.41 1.30
C 0.53 3.81 1.10
C 0.82 4.63 2.18
C 0.81 6.01 2.03
C 0.55 6.59 0.79
C 0.29 5.77 -0.30
C 0.27 4.38 -0.15
C -0.09 -0.32 -0.53
H -0.38 -0.91 -3.27
H 0.41 -2.23 -4.13
H -0.99 -2.56 -3.12
H 2.69 -1.78 -3.08
H 1.92 -0.33 -2.47
H 2.77 -1.40 -1.36
H 1.77 -3.94 -2.92
H 0.43 -4.34 -1.85
H 1.98 -3.84 -1.17
H 0.94 -2.08 0.09
H -1.96 -2.02 -0.48
H -1.20 -3.42 -1.15
H -0.38 -4.21 0.91
H -2.08 -3.82 1.13
H 0.31 -2.17 2.08
H -0.70 -3.19 3.06
H -2.64 -1.74 2.72
H -1.28 -0.92 3.45
H -2.42 -0.50 0.68
H -2.19 0.62 1.99
H 0.43 -0.05 1.55
H -1.20 2.18 0.24
H 1.04 4.18 3.14
H 1.03 6.65 2.88
H 0.56 7.66 0.67
H 0.10 6.20 -1.27
H 0.10 3.74 -1.01
H -0.92 -0.05 -1.19
H 0.78 0.23 -0.89

Rotational constants (GHz): 0.567, 0.153, 0.130

NC(=O)CNc1ncc(O)cc1CC(Cl)Cl, C9H11Cl2N3O2:

27
NC(=O)CNc1ncc(O)cc1CC(Cl)Cl C9H11Cl2N3O2
N 1.05 -0.45 -4.43
C 0.30 -0.13 -3.35
O -0.76 0.47 -3.44
C 0.85 -0.59 -2.02
N 0.17 0.13 -0.98
C 0.18 -0.39 0.30
N 1.05 -1.36 0.56
C 1.11 -1.85 1.81
C 0.31 -1.41 2.83
O 0.35 -1.91 4.11
C -0.61 -0.39 2.56
C -0.69 0.14 1.29
C -1.64 1.26 0.97
C -0.92 2.59 0.79
Cl -0.13 3.09 2.29
Cl -2.09 3.82 0.27
H 1.93 -0.92 -4.33
H 0.71 -0.21 -5.34
H 1.93 -0.43 -1.97
H 0.70 -1.67 -1.94
H -0.71 0.49 -1.31
H 1.84 -2.64 1.97
H 1.03 -2.59 4.15
H -1.24 -0.02 3.36
H -2.37 1.37 1.77
H -2.19 1.06 0.05
H -0.15 2.54 0.03

Rotational constants (GHz): 0.396, 0.324, 0.193

C1CN[C@@H]2S[C@@H]2C1, C5H9NS:

16
C1CN[C@@H]2S[C@@H]2C1 C5H9NS
C -0.12 -1.36 -0.16
C 0.99 -0.57 -0.82
N 0.44 0.69 -1.30
C -0.19 1.49 -0.33
S 0.66 1.92 1.30
C -0.78 0.86 0.87
C -0.64 -0.64 1.08
H -0.93 -1.49 -0.88
H 0.24 -2.36 0.11
H 1.38 -1.11 -1.69
H 1.81 -0.41 -0.11
H 1.11 1.22 -1.83
H -0.68 2.35 -0.74
H -1.71 1.29 1.21
H -1.62 -1.04 1.36
H 0.03 -0.82 1.92

Rotational constants (GHz): 3.644, 2.099, 1.660

C1CN[C@@H]2S[C@H]2C1, C5H9NS:

16
C1CN[C@@H]2S[C@H]2C1 C5H9NS
C -0.24 0.53 -1.14
C 1.17 0.04 -0.71
N 1.16 -1.11 0.25
C 0.30 -0.59 1.27
S -0.95 -1.26 2.40
C -1.07 -0.54 0.74
C -1.26 0.77 0.01
H -0.10 1.44 -1.72
H -0.67 -0.21 -1.81
H 1.70 0.89 -0.26
H 1.72 -0.26 -1.60
H 2.11 -1.25 0.58
H 0.64 0.36 1.69
H -1.24 -1.37 0.07
H -0.99 1.62 0.63
H -2.26 0.93 -0.40

Rotational constants (GHz): 4.277, 1.855, 1.398